Computed conformers (gas phase, atoms numbered as in the SMILES, hydrogens last, ±0.4 kJ/mol)

CC(=O)CC(=O)SC[C@@H]1CO1:

conformer,shape,relative energy (kJ/mol)
1,C1-C2-C4-C5 75°; C2-C4-C5-O6 -72°; C4-C5-S7-C8 -177°; C5-S7-C8-C9 87°; S7-C8-C9-C10 -99°,0.00
2,C1-C2-C4-C5 -78°; C2-C4-C5-O6 68°; C4-C5-S7-C8 178°; C5-S7-C8-C9 -80°; S7-C8-C9-C10 -90°,1.05
3,C1-C2-C4-C5 75°; C2-C4-C5-O6 -65°; C4-C5-S7-C8 -180°; C5-S7-C8-C9 82°; S7-C8-C9-C10 146°,2.13
4,C1-C2-C4-C5 -172°; C2-C4-C5-O6 84°; C4-C5-S7-C8 175°; C5-S7-C8-C9 81°; S7-C8-C9-C10 146°,5.40

CC(=O)CC(=O)SCCl:

conformer,shape,relative energy (kJ/mol)
1,C1-C2-C4-C5 -42°; C2-C4-C5-O6 91°; C4-C5-S7-C8 171°; C5-S7-C8-Cl9 -83°,0.00
2,C1-C2-C4-C5 -77°; C2-C4-C5-O6 68°; C4-C5-S7-C8 -180°; C5-S7-C8-Cl9 88°,0.64
3,C1-C2-C4-C5 72°; C2-C4-C5-O6 -76°; C4-C5-S7-C8 -176°; C5-S7-C8-Cl9 87°,0.77
4,C1-C2-C4-C5 56°; C2-C4-C5-O6 -86°; C4-C5-S7-C8 -173°; C5-S7-C8-Cl9 84°,0.83
5,C1-C2-C4-C5 77°; C2-C4-C5-O6 -66°; C4-C5-S7-C8 -179°; C5-S7-C8-Cl9 -169°,7.03